**Isomers, calculated (gas phase, 298.15 K)**

**C14H21NOS (±0.3 kcal/mol)**

isomer,enthalpy above the lowest of these (kcal/mol)
C[C@H]1CCC[C@@H](Cc2cccc(O)n2)[C@@H](S)C1,1.4
C[C@H]1CCC[C@H](Cc2cccc(O)n2)[C@H](S)C1,0.8
C[C@H]1CCC[C@H](Cc2cccc(O)n2)[C@@H](S)C1,0.3
C[C@H]1CCC[C@@H](Cc2cccc(O)n2)[C@H](S)C1,0.0

**C9H8ClNO2 (±0.6 kcal/mol)**

isomer,enthalpy above the lowest of these (kcal/mol)
CC(=O)O/N=C/c1ccc(Cl)cc1,32.7
O=C(CCl)C(=O)Cc1ccncc1,18.6
O=C[C@H]1CCc2cc(Cl)cnc2O1,14.4
O=CCNC(=O)c1cccc(Cl)c1,0.3
C=CN(C(=O)O)c1ccc(Cl)cc1,0.0

**C19H20N2O3 (±0.3 kcal/mol)**

isomer,enthalpy above the lowest of these (kcal/mol)
OCC[C@H]1CO[C@H]2C[C@H](C#Cc3nccc4ncccc34)[C@@H]2CO1,5.0
OCC[C@H]1CO[C@H]2C[C@@H](C#Cc3nccc4ncccc34)[C@@H]2CO1,4.7
OCC[C@H]1CO[C@@H]2C[C@H](C#Cc3nccc4ncccc34)[C@H]2CO1,3.3
OCC[C@H]1CO[C@@H]2C[C@H](C#Cc3nccc4ncccc34)[C@@H]2CO1,0.0

**C9H18N2O5S (±0.3 kcal/mol)**

isomer,enthalpy above the lowest of these (kcal/mol)
CO[C@]1(C(=O)NC(C)(C)C)C[C@H](S(N)(=O)=O)O1,0.3
CO[C@]1(C(=O)NC(C)(C)C)C[C@@H](S(N)(=O)=O)O1,0.0

**C8H13NO (±0.2 kcal/mol)**

isomer,enthalpy above the lowest of these (kcal/mol)
C1C[C@H]2[C@H]3CC[C@@H]3O[C@@H]2N1,52.7
C1C[C@H]2[C@@H]3CC[C@H]3O[C@H]2N1,22.3
C1C[C@H]2[C@H]3CC[C@H]3O[C@@H]2N1,13.8
C1C[C@H]2[C@H]3CC[C@H]3O[C@H]2N1,0.0

**C9H9FO3 (±0.6 kcal/mol)**

isomer,enthalpy above the lowest of these (kcal/mol)
O=C(/C=C\[C@H](O)CF)c1ccco1,34.0
O=C(CCF)C(=O)Cc1ccco1,26.4
COC(=O)COc1cccc(F)c1,9.6
COc1cccc(C(=O)OCF)c1,3.1
COc1cc(CC(=O)O)ccc1F,0.0

**C7H11N5O4S2 (±0.8 kcal/mol)**

isomer,enthalpy above the lowest of these (kcal/mol)
C[C@H]1SC[C@H](NS(=O)(=O)c2nnn[nH]2)[C@@H]1C(=O)O,28.2
NCCSc1nc(S(=O)(=O)NC=O)c(N)nc1O,0.0

**C12H18S (±0.2 kcal/mol)**

isomer,enthalpy above the lowest of these (kcal/mol)
C=C[C@H](S/C=C\C(=C)C)C1CCC1,2.1
C=C[C@H](S/C=C/C(=C)C)C1CCC1,0.0